## Heats of reaction, computed (isolated molecules, 298.15 K, from a machine-learned potential, ±0.03 eV)

reaction: ΔH (eV)
CC(=O)OC1CCC(N(C)C)C1 + ClCl (chlorine) = CC(=O)OC1CC(N(C)C)CC1Cl + Cl (hydrogen chloride): -1.267
CC(=O)OC1CCC(N(C)C)C1 + O (water) = CC(=O)O (acetic acid) + CN(C)C1CCC(O)C1: 0.133
CC(=O)OC1CCC(N(C)C)C1 + C (methane) = CC (ethane) + CN(C)C1CCC(OC=O)C1: 0.428
CC(=O)OC1CCC(N(C)C)C1 + ClCl (chlorine) = CN(C)C1CCC(OC(=O)CCl)C1 + Cl (hydrogen chloride): -1.006
CC(=O)OC1CCC(OC(C)=O)C1 + ClCl (chlorine) = CC(=O)OC1CCC(Cl)(OC(C)=O)C1 + Cl (hydrogen chloride): -1.267
CC(=O)OC1CCC(OC(C)=O)C1 + C (methane) = CC (ethane) + CC(=O)OC1CCC(OC=O)C1: 0.436
CC(=O)OC1CCC(OC(C)=O)C1 + O (water) = CC(=O)O (acetic acid) + CC(=O)OC1CCC(O)C1: 0.181
CC(=O)OC1CCC(OC(C)=O)C1 + ClCl (chlorine) = CC(=O)OC1CC(Cl)C(OC(C)=O)C1 + Cl (hydrogen chloride): -1.279
CC(=O)OC1CCC([N+](=O)[O-])C1 + O (water) = CC(=O)O (acetic acid) + O=[N+]([O-])C1CCC(O)C1: 0.127
CC(=O)OC1CCC([N+](=O)[O-])C1 + 3 [H][H] (hydrogen) = CC(=O)OC1CCC(N)C1 + 2 O (water): -4.445
CC(=O)OC1CCC([N+](=O)[O-])C1 + ClCl (chlorine) = CC(=O)OC1(Cl)CCC([N+](=O)[O-])C1 + Cl (hydrogen chloride): -1.255
CC(=O)OC1CCC([N+](=O)[O-])C1 + ClCl (chlorine) = CC(=O)OC1CC(Cl)C([N+](=O)[O-])C1 + Cl (hydrogen chloride): -1.209
CC(=O)OC1CCC([N+](=O)[O-])C1 + C (methane) = CC (ethane) + O=COC1CCC([N+](=O)[O-])C1: 0.440